**Computed reaction enthalpies from bond strengths (gas phase, 298.15 K, bond dissociation enthalpies in kcal/mol, machine-learned potential, ±0.5 kcal/mol)**

C=CN1CC(CN)CC1=O + water (O) → NCO + C=CN1CCCC1=O
Broken: C-C in C=CN1CC(CN)CC1=O 81.2, O-H in water (O) 118.6
Formed: C-O in NCO 92.4, C-H in C=CN1CCCC1=O 97.9
ΔH = 199.8 - 190.3 = 9.5 kcal/mol

C=CN1CC(F)CC1=O + chloromethane (CCl) → methane (C) + C=CN1CC(F)C(Cl)C1=O
Broken: H-C in C=CN1CC(F)CC1=O 97.0, C-Cl in chloromethane (CCl) 83.6
Formed: H-C in methane (C) 104.7, C-Cl in C=CN1CC(F)C(Cl)C1=O 77.0
ΔH = 180.6 - 181.7 = -1.1 kcal/mol